**Conformers of S/N=C\C=C/C1CC1 (computed, gas phase, atoms numbered as in the SMILES, hydrogens last, machine-learned potential, ±0.1 kcal/mol)**

conformer,shape,ΔE (kcal/mol)
1,H9-S1-N2-C3 180°; N2-C3-C4-C5 180°; C4-C5-C6-C7 146°,0.00
2,H9-S1-N2-C3 -178°; N2-C3-C4-C5 -178°; C4-C5-C6-C7 -76°,2.46
3,H9-S1-N2-C3 -179°; N2-C3-C4-C5 -180°; C4-C5-C6-C7 36°,3.34